Acidities, computed (isolated molecules, 298.15 K, ±1.9 kJ/mol)

C1CNC2CNCC2C1

ion formed: atom, deprotonation enthalpy (kJ/mol)
C1C[N-]C2CNCC2C1: N, 1605.6
C1CNC2C[N-]CC2C1: N, 1620.3

C#CCC(O)CCl

C#CCC([O-])CCl: O, 1512.1
[C-]#CCC(O)CCl: C, 1534.5